Effects of one substituent (calculated, gas phase, 298.15 K, ±2 kJ/mol)

Bond dissociation enthalpy

substituent      molecule               product                           bond dissociation enthalpy (kJ/mol)
isopropyl        CC(C)CCCCCC(F)(F)F     [CH2]CC(C)C + [CH2]CCC(F)(F)F     372
tert-butyl       CC(C)(C)CCCCCC(F)(F)F  [CH2]CC(C)(C)C + [CH2]CCC(F)(F)F  371
hydroxy          OCCCCCC(F)(F)F         [CH2]CO + [CH2]CCC(F)(F)F         375
methyl           CCCCCCC(F)(F)F         [CH2]CC + [CH2]CCC(F)(F)F         374
trifluoromethyl  FC(F)(F)CCCCCC(F)(F)F  [CH2]CC(F)(F)F + [CH2]CCC(F)(F)F  374
acetyl           CC(=O)CCCCCC(F)(F)F    [CH2]CC(C)=O + [CH2]CCC(F)(F)F    373
acetamido        CC(=O)NCCCCCC(F)(F)F   [CH2]CNC(C)=O + [CH2]CCC(F)(F)F   376
hydroxymethyl    OCCCCCCC(F)(F)F        [CH2]CCO + [CH2]CCC(F)(F)F        374

Hydration of the carbonyl group with O

substituent    molecule                  product                     reaction enthalpy (kJ/mol)
ethynyl        C#CCC(=O)Cc1ccccc1        C#CCC(O)(O)Cc1ccccc1        -30
nitrosooxy     O=NOCC(=O)Cc1ccccc1       O=NOCC(O)(O)Cc1ccccc1       -36
methylthio     CSCC(=O)Cc1ccccc1         CSCC(O)(O)Cc1ccccc1         -34
phosphono      O=C(Cc1ccccc1)CP(=O)(O)O  O=P(O)(O)CC(O)(O)Cc1ccccc1  -46
acetoxy        CC(=O)OCC(=O)Cc1ccccc1    CC(=O)OCC(O)(O)Cc1ccccc1    -37
tert-butyl     CC(C)(C)CC(=O)Cc1ccccc1   CC(C)(C)CC(O)(O)Cc1ccccc1   -11
aminomethyl    NCCC(=O)Cc1ccccc1         NCCC(O)(O)Cc1ccccc1         -36
dimethylamino  CN(C)CC(=O)Cc1ccccc1      CN(C)CC(O)(O)Cc1ccccc1      -35

Loss of hydrogen from the alcohol

substituent      molecule           product                      reaction enthalpy (kJ/mol)
aminomethyl      CCC(O)CN           CCC(=O)CN + [H][H]           65
chloromethyl     CCC(O)CCl          CCC(=O)CCl + [H][H]          74
fluoromethyl     CCC(O)CF           CCC(=O)CF + [H][H]           70
4-aminophenyl    CCC(O)c1ccc(N)cc1  CCC(=O)c1ccc(N)cc1 + [H][H]  45
methoxycarbonyl  CCC(O)C(=O)OC      CCC(=O)C(=O)OC + [H][H]      89
vinyl            C=CC(O)CC          C=CC(=O)CC + [H][H]          53
cyanomethyl      CCC(O)CC#N         CCC(=O)CC#N + [H][H]         70
acetoxy          CCC(O)OC(C)=O      CCC(=O)OC(C)=O + [H][H]      66